Computed electron affinities of radicals (gas phase, 298.15 K, ±2 kJ/mol)

radical: anion | electron affinity (kJ/mol)
[CH2]S(=O)(=O)c1cccc(CCC=C)c1: C=CCCc1cccc(S([CH2-])(=O)=O)c1 | 229